Distorted molecules, computed positions (Å), relaxed positions (Å), forces (eV/Å, ±0.009) and work on the way back, half of force times distance (eV). Atoms in the order of the SMILES, hydrogens last

# C/C(S)=C\B(O)O

C1: at (-0.217, -1.630, 0.407); relaxed (-0.225, -1.643, 0.356); force (-0.703, 0.751, -3.052); work (0.076)
C2: at (0.727, -0.793, -0.375); relaxed (0.718, -0.756, -0.395); force (0.920, 3.079, -0.743); work (0.060)
S3: at (2.143, -1.602, -1.186); relaxed (2.063, -1.573, -1.196); force (-1.062, 0.828, 0.606); work (0.051)
C4: at (0.665, 0.607, -0.473); relaxed (0.644, 0.582, -0.512); force (1.487, -2.436, -1.203); work (0.038)
B5: at (-0.408, 1.561, 0.024); relaxed (-0.407, 1.548, 0.086); force (-1.296, -2.926, 2.097); work (0.083)
O6: at (-1.454, 1.139, 0.818); relaxed (-1.452, 1.102, 0.857); force (-1.063, -0.042, 0.357); work (0.007)
O7: at (-0.227, 2.817, -0.160); relaxed (-0.221, 2.874, -0.207); force (0.184, 5.561, -0.758); work (0.177)
H8: at (0.287, -2.109, 1.130); relaxed (0.317, -2.190, 1.129); force (1.763, -1.826, 2.706); work (0.099)
H9: at (-0.685, -2.362, -0.230); relaxed (-0.661, -2.380, -0.320); force (-0.047, -0.489, -0.367); work (0.020)
H10: at (-0.998, -1.068, 0.810); relaxed (-1.020, -1.069, 0.816); force (-1.007, 1.099, 0.705); work (0.013)
H11: at (1.733, -2.798, -0.824); relaxed (1.729, -2.820, -0.848); force (0.047, -0.675, 0.041); work (0.007)
H12: at (1.490, 1.123, -1.056); relaxed (1.422, 1.061, -1.100); force (-0.938, -0.828, 0.658); work (0.043)
H13: at (-2.069, 1.833, 1.136); relaxed (-2.039, 1.791, 1.165); force (0.833, -0.734, -0.482); work (0.021)
H14: at (-0.841, 3.497, 0.213); relaxed (-0.868, 3.471, 0.171); force (0.883, -1.365, -0.568); work (0.018)

Sum of the work: 0.713 eV. Energy above the relaxed shape: 0.696 eV

# C=C[C@H](CO)OC/C=C/c1ccc(N)cc1

C1: at (-2.345, 3.621, -2.911); relaxed (-2.369, 3.638, -2.862); force (-0.663, -1.979, 2.707); work (0.057)
C2: at (-2.599, 2.872, -1.796); relaxed (-2.580, 2.910, -1.768); force (0.894, 2.769, 1.168); work (0.077)
C3: at (-2.909, 1.411, -1.828); relaxed (-2.897, 1.447, -1.792); force (0.200, 2.373, 5.065); work (0.135)
C4: at (-4.267, 1.172, -1.289); relaxed (-4.294, 1.171, -1.267); force (0.525, -1.417, 2.708); work (0.023)
O5: at (-4.496, -0.228, -1.245); relaxed (-4.568, -0.213, -1.241); force (-4.240, 2.304, -2.565); work (0.165)
O6: at (-2.038, 0.701, -0.909); relaxed (-2.031, 0.707, -0.940); force (-0.944, 0.394, -1.103); work (0.015)
C7: at (-0.762, 0.646, -1.432); relaxed (-0.695, 0.638, -1.424); force (2.212, -2.518, -0.066); work (0.084)
C8: at (0.053, -0.378, -0.565); relaxed (0.064, -0.323, -0.578); force (-4.230, 2.839, -3.782); work (0.079)
C9: at (1.062, -0.007, 0.072); relaxed (1.153, 0.027, 0.118); force (7.117, 2.710, 4.075); work (0.464)
C10: at (1.967, -0.844, 0.940); relaxed (1.975, -0.844, 0.959); force (0.761, -0.413, 0.691); work (0.010)
C11: at (2.993, -0.275, 1.788); relaxed (2.965, -0.279, 1.767); force (-3.181, -2.391, -2.275); work (0.073)
C12: at (3.709, -1.109, 2.624); relaxed (3.759, -1.056, 2.598); force (0.489, 5.017, -0.468); work (0.151)
C13: at (3.543, -2.395, 2.674); relaxed (3.587, -2.440, 2.644); force (-1.049, -6.166, -1.811); work (0.143)
N14: at (4.416, -3.207, 3.381); relaxed (4.418, -3.239, 3.429); force (0.465, -0.049, 1.141); work (0.029)
C15: at (2.642, -3.102, 1.752); relaxed (2.608, -3.017, 1.831); force (-0.392, 4.403, 0.684); work (0.221)
C16: at (1.835, -2.266, 0.954); relaxed (1.820, -2.234, 1.006); force (2.490, 1.211, 2.088); work (0.055)
H17: at (-2.096, 4.650, -2.809); relaxed (-2.169, 4.699, -2.806); force (0.048, 0.491, -0.470); work (0.010)
H18: at (-2.439, 3.040, -3.790); relaxed (-2.394, 3.189, -3.846); force (0.227, 0.292, -1.340); work (0.064)
H19: at (-2.530, 3.419, -0.734); relaxed (-2.542, 3.368, -0.785); force (-0.232, -1.521, -2.327); work (0.100)
H20: at (-2.821, 1.076, -2.759); relaxed (-2.815, 1.061, -2.816); force (0.458, -1.781, -3.901); work (0.126)
H21: at (-4.975, 1.558, -1.915); relaxed (-5.028, 1.636, -1.921); force (-1.856, 0.988, -1.739); work (0.093)
H22: at (-4.446, 1.666, -0.275); relaxed (-4.389, 1.611, -0.268); force (0.592, -0.649, -1.094); work (0.031)
H23: at (-3.860, -0.647, -0.795); relaxed (-3.817, -0.620, -0.800); force (3.760, -1.956, 2.598); work (0.048)
H24: at (-0.261, 1.599, -1.451); relaxed (-0.226, 1.626, -1.398); force (0.207, 0.539, 0.332); work (0.020)
H25: at (-0.692, 0.282, -2.499); relaxed (-0.715, 0.302, -2.469); force (-0.649, 0.180, 0.762); work (0.021)
H26: at (-0.263, -1.335, -0.507); relaxed (-0.318, -1.336, -0.545); force (-1.301, -2.859, -0.063); work (0.038)
H27: at (1.502, 1.047, 0.063); relaxed (1.471, 1.065, 0.074); force (-1.141, -1.151, -0.303); work (0.006)
H28: at (3.103, 0.754, 1.702); relaxed (3.112, 0.792, 1.748); force (0.565, 1.680, 0.295); work (0.041)
H29: at (4.465, -0.598, 3.169); relaxed (4.518, -0.591, 3.212); force (0.651, -0.079, 0.775); work (0.034)
H30: at (3.990, -4.085, 3.618); relaxed (4.017, -4.122, 3.694); force (0.127, -0.216, 0.180); work (0.013)
H31: at (4.826, -2.767, 4.206); relaxed (4.825, -2.767, 4.218); force (-0.233, -0.267, -0.423); work (-0.002)
H32: at (2.402, -4.116, 1.825); relaxed (2.475, -4.092, 1.841); force (0.190, -1.447, 0.077); work (-0.010)
H33: at (1.128, -2.665, 0.343); relaxed (1.079, -2.715, 0.383); force (-1.868, -1.330, -1.620); work (0.047)

Sum of the work: 2.459 eV. Energy above the relaxed shape: 2.407 eV

# CS(=O)(=O)/C=C(/O)CO

C1: at (2.658, -0.012, 0.681); relaxed (2.463, -0.040, 0.939); force (-5.750, -0.259, 5.920); work (1.328)
S2: at (1.523, 0.524, -0.447); relaxed (1.523, 0.524, -0.447); force (0.168, 0.522, -1.865); work (0.000)
O3: at (2.417, 0.579, -1.566); relaxed (2.417, 0.579, -1.566); force (-0.338, 0.386, -1.345); work (0.000)
O4: at (0.817, 1.707, -0.034); relaxed (0.817, 1.707, -0.034); force (0.211, -0.330, 0.258); work (0.000)
C5: at (0.381, -0.741, -0.732); relaxed (0.381, -0.741, -0.732); force (0.151, -0.015, 0.273); work (0.000)
C6: at (-0.934, -0.643, -0.474); relaxed (-0.934, -0.643, -0.474); force (-0.090, -0.022, 0.053); work (0.000)
O7: at (-1.729, -1.669, -0.800); relaxed (-1.729, -1.669, -0.800); force (0.082, 0.045, -0.025); work (0.000)
C8: at (-1.657, 0.539, 0.146); relaxed (-1.657, 0.539, 0.146); force (-0.003, -0.020, 0.047); work (0.000)
O9: at (-3.002, 0.131, 0.391); relaxed (-3.002, 0.131, 0.391); force (0.015, -0.013, -0.017); work (0.000)
H10: at (2.921, -0.993, 0.689); relaxed (2.921, -0.993, 0.689); force (1.348, -2.502, -0.838); work (0.000)
H11: at (1.807, -0.132, 1.800); relaxed (1.807, -0.132, 1.800); force (2.136, 0.267, -2.725); work (0.000)
H12: at (3.227, 0.714, 1.113); relaxed (3.227, 0.714, 1.113); force (2.074, 1.896, 0.281); work (0.000)
H13: at (0.774, -1.625, -1.212); relaxed (0.774, -1.625, -1.212); force (0.019, 0.019, 0.002); work (0.000)
H14: at (-2.622, -1.418, -0.513); relaxed (-2.622, -1.418, -0.513); force (-0.032, 0.014, 0.000); work (0.000)
H15: at (-1.178, 0.832, 1.076); relaxed (-1.178, 0.832, 1.076); force (0.015, -0.004, -0.001); work (0.000)
H16: at (-1.615, 1.387, -0.532); relaxed (-1.615, 1.387, -0.532); force (0.002, 0.012, -0.018); work (0.000)
H17: at (-3.591, 0.848, 0.157); relaxed (-3.591, 0.848, 0.157); force (-0.005, 0.004, -0.001); work (0.000)

Sum of the work: 1.328 eV. Energy above the relaxed shape: 1.799 eV

# C#CC/C=C\S[C@H](C=C)C1CC1

C1: at (-3.301, 2.798, -3.683); relaxed (-3.371, 2.744, -3.628); force (2.327, -0.749, 4.549); work (0.064)
C2: at (-2.719, 2.634, -2.589); relaxed (-2.719, 2.650, -2.619); force (-2.482, 1.287, -4.852); work (0.083)
C3: at (-1.966, 2.559, -1.406); relaxed (-1.948, 2.516, -1.383); force (-0.259, -2.411, 2.602); work (0.079)
C4: at (-2.382, 1.277, -0.569); relaxed (-2.372, 1.325, -0.570); force (-3.359, 3.841, -3.736); work (0.077)
C5: at (-1.530, 0.605, 0.084); relaxed (-1.545, 0.590, 0.178); force (1.063, -4.042, 3.640); work (0.193)
S6: at (0.135, 0.943, 0.367); relaxed (0.159, 0.940, 0.372); force (0.825, -0.066, -0.456); work (0.009)
C7: at (0.767, -0.760, 0.730); relaxed (0.805, -0.728, 0.768); force (1.846, 3.776, 3.613); work (0.164)
C8: at (0.121, -1.185, 1.992); relaxed (0.183, -1.267, 2.013); force (-2.152, -6.041, -1.779); work (0.162)
C9: at (-0.630, -2.428, 2.027); relaxed (-0.599, -2.345, 2.044); force (1.584, 4.296, 1.538); work (0.216)
C10: at (2.318, -0.633, 0.873); relaxed (2.299, -0.591, 0.897); force (-1.317, 2.393, 2.492); work (0.093)
C11: at (3.148, -0.535, -0.363); relaxed (3.140, -0.602, -0.345); force (-0.327, -1.951, 2.085); work (0.085)
C12: at (3.062, -1.826, 0.592); relaxed (3.150, -1.786, 0.583); force (3.282, 2.257, -0.093); work (0.190)
H13: at (-3.907, 2.839, -4.514); relaxed (-3.939, 2.832, -4.519); force (-0.738, 0.091, -1.214); work (0.015)
H14: at (-2.060, 3.362, -0.709); relaxed (-2.067, 3.432, -0.796); force (-0.401, 1.005, 0.058); work (0.034)
H15: at (-0.928, 2.454, -1.578); relaxed (-0.885, 2.437, -1.618); force (1.212, -0.042, -0.498); work (0.036)
H16: at (-3.484, 1.067, -0.638); relaxed (-3.423, 1.066, -0.586); force (1.369, -0.111, 0.341); work (0.051)
H17: at (-1.929, -0.254, 0.707); relaxed (-1.919, -0.245, 0.756); force (0.630, 0.868, -0.768); work (-0.012)
H18: at (0.645, -1.402, -0.017); relaxed (0.574, -1.381, -0.077); force (-1.103, -2.494, -3.307); work (0.112)
H19: at (0.431, -0.767, 2.882); relaxed (0.400, -0.721, 2.925); force (0.313, 1.163, 1.700); work (0.058)
H20: at (-1.078, -2.735, 3.008); relaxed (-1.020, -2.709, 2.969); force (0.532, 0.106, -1.209); work (0.040)
H21: at (-0.884, -2.929, 1.117); relaxed (-0.830, -2.894, 1.140); force (-0.090, -0.258, -0.234); work (-0.010)
H22: at (2.714, -0.013, 1.793); relaxed (2.627, 0.046, 1.709); force (-1.122, -1.150, -1.892); work (0.094)
H23: at (4.040, 0.047, -0.315); relaxed (4.014, 0.030, -0.374); force (0.309, 0.126, -0.275); work (0.003)
H24: at (2.634, -0.728, -1.250); relaxed (2.619, -0.704, -1.286); force (-0.454, 0.294, -1.417); work (0.032)
H25: at (2.679, -2.704, 0.268); relaxed (2.640, -2.683, 0.262); force (-1.624, -2.227, -1.272); work (0.012)
H26: at (3.976, -1.990, 1.129); relaxed (4.030, -1.954, 1.185); force (0.139, 0.035, 0.382); work (0.015)

Sum of the work: 1.899 eV. Energy above the relaxed shape: 1.954 eV

# C=CCCc1ccncc1

C1: at (0.377, 3.735, -0.642); relaxed (0.377, 3.735, -0.642); force (0.097, 0.246, 0.116); work (0.000)
C2: at (0.938, 2.684, -0.048); relaxed (0.938, 2.684, -0.048); force (-0.907, -0.657, -1.143); work (0.000)
C3: at (0.565, 1.254, -0.503); relaxed (0.645, 1.259, -0.399); force (6.307, 0.302, 7.524); work (0.644)
C4: at (0.003, 0.506, 0.775); relaxed (0.003, 0.506, 0.775); force (-0.465, 0.102, -1.120); work (0.000)
C5: at (-0.270, -0.928, 0.430); relaxed (-0.270, -0.928, 0.430); force (-0.070, -0.029, 0.134); work (0.000)
C6: at (-1.479, -1.320, -0.137); relaxed (-1.479, -1.320, -0.137); force (-0.017, -0.034, -0.026); work (0.000)
C7: at (-1.672, -2.653, -0.480); relaxed (-1.672, -2.653, -0.480); force (-0.009, 0.049, 0.004); work (0.000)
N8: at (-0.756, -3.607, -0.299); relaxed (-0.756, -3.607, -0.299); force (0.011, -0.040, -0.009); work (0.000)
C9: at (0.403, -3.225, 0.243); relaxed (0.403, -3.225, 0.243); force (0.006, 0.028, 0.002); work (0.000)
C10: at (0.690, -1.918, 0.617); relaxed (0.690, -1.918, 0.617); force (-0.003, -0.011, 0.007); work (0.000)
H11: at (0.613, 4.746, -0.342); relaxed (0.613, 4.746, -0.342); force (-0.024, 0.049, -0.012); work (0.000)
H12: at (-0.330, 3.609, -1.451); relaxed (-0.330, 3.609, -1.451); force (-0.001, 0.022, -0.005); work (0.000)
H13: at (1.643, 2.846, 0.761); relaxed (1.643, 2.846, 0.761); force (-0.029, -0.342, -0.053); work (0.000)
H14: at (-0.019, 1.218, -1.264); relaxed (-0.019, 1.218, -1.264); force (-3.768, -0.191, -4.815); work (0.000)
H15: at (1.567, 0.743, -0.677); relaxed (1.567, 0.743, -0.677); force (-1.273, 0.400, -0.388); work (0.000)
H16: at (-0.926, 1.006, 1.052); relaxed (-0.926, 1.006, 1.052); force (-0.057, -0.062, 0.100); work (0.000)
H17: at (0.668, 0.556, 1.639); relaxed (0.668, 0.556, 1.639); force (0.199, 0.203, -0.317); work (0.000)
H18: at (-2.269, -0.598, -0.306); relaxed (-2.269, -0.598, -0.306); force (0.006, -0.014, 0.010); work (0.000)
H19: at (-2.610, -2.971, -0.916); relaxed (-2.610, -2.971, -0.916); force (-0.005, -0.007, -0.006); work (0.000)
H20: at (1.139, -4.006, 0.389); relaxed (1.139, -4.006, 0.389); force (0.005, -0.012, -0.001); work (0.000)
H21: at (1.649, -1.680, 1.057); relaxed (1.649, -1.680, 1.057); force (0.000, -0.002, -0.001); work (0.000)

Sum of the work: 0.644 eV. Energy above the relaxed shape: 0.589 eV